**Calculated interaction energies (gas phase, molecules kept rigid in the shapes that they have in contact, zero with the same shapes far apart, ±0.004 eV)**

C=C=CC=C and C#N, C···C:

distance (Å),energy (eV)
3.14,-0.074
3.34,-0.127
3.54,-0.139
3.74,-0.132
3.94,-0.118
4.24,-0.094
4.54,-0.073
5.04,-0.048
5.54,-0.032
6.54,-0.016
7.54,-0.009
9.54,-0.003

OB(O)CS and C#N, H···N:

distance (Å),energy (eV)
1.63,-0.103
1.83,-0.228
2.03,-0.255
2.23,-0.241
2.43,-0.213
2.73,-0.168
3.03,-0.131
3.53,-0.087
4.03,-0.061
5.03,-0.033
6.03,-0.020
8.03,-0.010

CF and O=C=O, F···C:

distance (Å),energy (eV)
2.38,-0.012
2.58,-0.089
2.78,-0.105
2.98,-0.097
3.18,-0.082
3.48,-0.060
3.78,-0.042
4.28,-0.024
4.78,-0.014
5.78,-0.006
6.78,-0.003
8.78,-0.001

CC#N and ClC(Cl)Cl, C···Cl:

distance (Å),energy (eV)
3.12,-0.100
3.32,-0.190
3.52,-0.211
3.72,-0.200
3.92,-0.176
4.22,-0.137
4.52,-0.104
5.02,-0.066
5.52,-0.043
6.52,-0.020
7.52,-0.011
9.52,-0.004

C=C(C)CC=O and C#C, O···H:

distance (Å),energy (eV)
1.84,-0.092
2.04,-0.161
2.24,-0.176
2.44,-0.168
2.64,-0.151
2.94,-0.123
3.24,-0.098
3.74,-0.065
4.24,-0.043
5.24,-0.019
6.24,-0.009
8.24,-0.003

Br[C@@H]1CCO1 and N, C···N:

distance (Å),energy (eV)
2.93,-0.086
3.13,-0.169
3.33,-0.188
3.53,-0.178
3.73,-0.157
4.03,-0.122
4.33,-0.093
4.83,-0.059
5.33,-0.039
6.33,-0.019
7.33,-0.011
9.33,-0.005